Reaction enthalpies from bond strengths (calculated, isolated molecules, 298.15 K, bond dissociation enthalpies in kJ/mol, ±3 kJ/mol)

CCC1CCCC1F + O -> OCC1CCCC1F + C
Broken: C-C in CCC1CCCC1F 374.2, O-H in O 496.4
Formed: C-O in OCC1CCCC1F 395.9, C-H in C 438.0
ΔH = 870.6 - 833.9 = 36.7 kJ/mol

CC(C)c1cccc(S(=O)(=O)NCS)c1 + BrBr -> CC(C)Br + O=S(=O)(NCS)c1cccc(Br)c1
Broken: C-C in CC(C)c1cccc(S(=O)(=O)NCS)c1 423.5, Br-Br in BrBr 192.5
Formed: C-Br in CC(C)Br 297.8, C-Br in O=S(=O)(NCS)c1cccc(Br)c1 338.6
ΔH = 616.0 - 636.4 = -20.4 kJ/mol

C=CCC1=CC1C(=C)C + C -> C=CCC + C=C(C)C1C=C1
Broken: C-C in C=CCC1=CC1C(=C)C 345.0, C-H in C 438.0
Formed: C-C in C=CCC 313.6, C-H in C=C(C)C1C=C1 437.0
ΔH = 783.0 - 750.6 = 32.4 kJ/mol

CC(CCc1ccccc1)CC1CC1 + ClCl -> CC(CCl)CCc1ccccc1 + ClC1CC1
Broken: C-C in CC(CCc1ccccc1)CC1CC1 411.7, Cl-Cl in ClCl 242.0
Formed: C-Cl in CC(CCl)CCc1ccccc1 358.6, C-Cl in ClC1CC1 383.8
ΔH = 653.7 - 742.4 = -88.7 kJ/mol

CC(C)COC(=O)c1cccc(C(=O)O)c1 + CCl -> Cc1cccc(C(=O)OCC(C)C)c1 + O=C(O)Cl
Broken: C-C in CC(C)COC(=O)c1cccc(C(=O)O)c1 446.5, C-Cl in CCl 349.7
Formed: C-C in Cc1cccc(C(=O)OCC(C)C)c1 433.1, C-Cl in O=C(O)Cl 352.0
ΔH = 796.2 - 785.1 = 11.1 kJ/mol